Conformers (computed, gas phase, atoms numbered as in the SMILES, hydrogens last, machine-learned potential, ±0.1 kcal/mol):

**O=CN(CB(O)O)C[C@@H]1CO1**

conformer,shape,relative energy (kcal/mol)
1,O1-C2-N3-C4 -1°; C2-N3-C4-B5 69°; N3-C4-B5-O6 123°; C4-B5-O6-H15 179°; C4-B5-O7-H16 1°; hydrogen bond O7-H···O1 1.85 Å,0.00
2,O1-C2-N3-C4 3°; C2-N3-C4-B5 -70°; N3-C4-B5-O6 -123°; C4-B5-O6-H15 -178°; C4-B5-O7-H16 0°; hydrogen bond O7-H···O1 1.84 Å,0.35
3,O1-C2-N3-C4 1°; C2-N3-C4-B5 -75°; N3-C4-B5-O6 -106°; C4-B5-O6-H15 6°; C4-B5-O7-H16 -4°; hydrogen bond O6-H···O11 2.19 Å; hydrogen bond O7-H···O1 1.99 Å,1.08
4,O1-C2-N3-C4 2°; C2-N3-C4-B5 -22°; N3-C4-B5-O6 -75°; C4-B5-O6-H15 177°; C4-B5-O7-H16 174°,5.23
5,O1-C2-N3-C4 174°; C2-N3-C4-B5 -97°; N3-C4-B5-O6 32°; C4-B5-O6-H15 -178°; C4-B5-O7-H16 -178°,5.73

**O=CN(CBr)CC(F)F**

conformer,shape,relative energy (kcal/mol)
1,O1-C2-N3-C4 -177°; C2-N3-C4-Br5 97°; C2-N3-C6-C7 91°; N3-C6-C7-F8 62°,0.00
2,O1-C2-N3-C4 -171°; C2-N3-C4-Br5 92°; C2-N3-C6-C7 111°; N3-C6-C7-F8 -56°,1.03
3,O1-C2-N3-C4 1°; C2-N3-C4-Br5 95°; C2-N3-C6-C7 -83°; N3-C6-C7-F8 179°,1.97
4,O1-C2-N3-C4 5°; C2-N3-C4-Br5 96°; C2-N3-C6-C7 104°; N3-C6-C7-F8 176°,2.08

**O=CN(CBr)COc1ccccc1**

conformer,shape,relative energy (kcal/mol)
1,O1-C2-N3-C4 177°; C2-N3-C4-Br5 -95°; C2-N3-C6-O7 -129°; N3-C6-O7-C8 73°; C6-O7-C8-C9 6°,0.00
2,O1-C2-N3-C4 -4°; C2-N3-C4-Br5 -96°; C2-N3-C6-O7 -128°; N3-C6-O7-C8 71°; C6-O7-C8-C9 -170°,1.59
3,O1-C2-N3-C4 0°; C2-N3-C4-Br5 101°; C2-N3-C6-O7 111°; N3-C6-O7-C8 173°; C6-O7-C8-C9 8°,1.78
4,O1-C2-N3-C4 0°; C2-N3-C4-Br5 103°; C2-N3-C6-O7 107°; N3-C6-O7-C8 177°; C6-O7-C8-C9 -178°,1.79

**O=CN(CC(=O)O)CC(F)F**

conformer,shape,relative energy (kcal/mol)
1,O1-C2-N3-C4 -3°; C2-N3-C4-C5 -79°; N3-C4-C5-O6 -5°; C4-C5-O7-H15 180°; C2-N3-C8-C9 109°,0.00
2,O1-C2-N3-C4 179°; C2-N3-C4-C5 108°; N3-C4-C5-O6 -4°; C4-C5-O7-H15 180°; C2-N3-C8-C9 86°,0.03
3,O1-C2-N3-C4 -171°; C2-N3-C4-C5 76°; N3-C4-C5-O6 -15°; C4-C5-O7-H15 178°; C2-N3-C8-C9 -98°,0.36
4,O1-C2-N3-C4 -3°; C2-N3-C4-C5 79°; N3-C4-C5-O6 111°; C4-C5-O7-H15 4°; C2-N3-C8-C9 -97°; hydrogen bond O7-H···O1 1.81 Å,0.90
5,O1-C2-N3-C4 180°; C2-N3-C4-C5 106°; N3-C4-C5-O6 172°; C4-C5-O7-H15 -179°; C2-N3-C8-C9 86°,1.29

**O=CN(CC(=O)O)Cc1ccc(F)cc1**

conformer,shape,relative energy (kcal/mol)
1,O1-C2-N3-C4 2°; C2-N3-C4-C5 103°; N3-C4-C5-O6 -1°; C4-C5-O7-H19 179°; C2-N3-C8-C9 123°,0.00
2,O1-C2-N3-C4 -3°; C2-N3-C4-C5 80°; N3-C4-C5-O6 113°; C4-C5-O7-H19 2°; C2-N3-C8-C9 123°; hydrogen bond O7-H···O1 1.81 Å,0.53
3,O1-C2-N3-C4 -4°; C2-N3-C4-C5 79°; N3-C4-C5-O6 116°; C4-C5-O7-H19 1°; C2-N3-C8-C9 119°; hydrogen bond O7-H···O1 1.79 Å,0.59
4,O1-C2-N3-C4 5°; C2-N3-C4-C5 -77°; N3-C4-C5-O6 -124°; C4-C5-O7-H19 3°; C2-N3-C8-C9 113°; hydrogen bond O7-H···O1 1.77 Å,0.65
5,O1-C2-N3-C4 1°; C2-N3-C4-C5 76°; N3-C4-C5-O6 3°; C4-C5-O7-H19 179°; C2-N3-C8-C9 -121°,1.29

**O=CN(CC(=O)O)Cc1ccc([N+](=O)[O-])cc1**

conformer,shape,relative energy (kcal/mol)
1,O1-C2-N3-C4 5°; C2-N3-C4-C5 96°; N3-C4-C5-O6 2°; C4-C5-O7-H21 179°; C2-N3-C8-C9 124°,0.00
2,O1-C2-N3-C4 4°; C2-N3-C4-C5 99°; N3-C4-C5-O6 -1°; C4-C5-O7-H21 179°; C2-N3-C8-C9 124°,0.02
3,O1-C2-N3-C4 175°; C2-N3-C4-C5 113°; N3-C4-C5-O6 -2°; C4-C5-O7-H21 180°; C2-N3-C8-C9 102°,0.43
4,O1-C2-N3-C4 -174°; C2-N3-C4-C5 -114°; N3-C4-C5-O6 1°; C4-C5-O7-H21 -180°; C2-N3-C8-C9 -104°,0.44
5,O1-C2-N3-C4 3°; C2-N3-C4-C5 -79°; N3-C4-C5-O6 -120°; C4-C5-O7-H21 2°; C2-N3-C8-C9 112°; hydrogen bond O7-H···O1 1.80 Å,0.99